## Vibrations of C#C[C@@H]1NC(=O)[C@@H]1C(F)(F)F, C6H4F3NO, computed (gas phase, harmonic)

Harmonic vibrations (cm^-1): 50, 70, 107, 125, 181, 231, 309, 343, 381, 466, 491, 531, 538, 567, 661, 672, 683, 724, 792, 825, 930, 988, 1013, 1097, 1158, 1174, 1196, 1217, 1269, 1306, 1375, 1391, 1411, 1880, 2185, 3076, 3136, 3462, 3632
Zero-point energy: 59.5 kcal/mol
Entropy at 298.15 K (vibrations below 60 cm^-1 counted as 60): 415.4 J/(mol K)
Rotational constants (GHz): 1.339, 1.260, 0.776